**Calculated effects of one substituent (gas phase, 298.15 K, machine-learned potential, ±0.6 kcal/mol)**

Bond dissociation enthalpy

substituent	molecule	product	bond dissociation enthalpy (kcal/mol)
tert-butyl	CC(C)(C)CNC(=O)CP(=O)(O)O	CC(C)(C)CN[C]=O + [CH2]P(=O)(O)O	92.5
H	CNC(=O)CP(=O)(O)O	CN[C]=O + [CH2]P(=O)(O)O	91.8
chloro	O=C(CP(=O)(O)O)NCCl	O=[C]NCCl + [CH2]P(=O)(O)O	91.6
dimethylamino	CN(C)CNC(=O)CP(=O)(O)O	CN(C)CN[C]=O + [CH2]P(=O)(O)O	91.6
trifluoromethyl	O=C(CP(=O)(O)O)NCC(F)(F)F	O=[C]NCC(F)(F)F + [CH2]P(=O)(O)O	91.8

Oxidation of the sulfur atom with hydrogen peroxide with OO

substituent	molecule	product	reaction enthalpy (kcal/mol)
4-methoxyphenyl	C=CC(SC#N)c1ccc(OC)cc1	C=CC(c1ccc(OC)cc1)S(=O)C#N + O	-41.6
trifluoromethoxy	C=CC(OC(F)(F)F)SC#N	C=CC(OC(F)(F)F)S(=O)C#N + O	-39.3
acetoxy	C=CC(OC(C)=O)SC#N	C=CC(OC(C)=O)S(=O)C#N + O	-38.9
hydroxy	C=CC(O)SC#N	C=CC(O)S(=O)C#N + O	-41.4
formyl	C=CC(C=O)SC#N	C=CC(C=O)S(=O)C#N + O	-40.8

Proton affinity

substituent	molecule	product	proton affinity (kcal/mol)
nitro	O=[N+]([O-])CC(O)Cc1ccccc1	O=[N+]([O-])CC([OH2+])Cc1ccccc1	196.6
ethyl	CCCC(O)Cc1ccccc1	CCCC([OH2+])Cc1ccccc1	199.9
methoxymethyl	COCCC(O)Cc1ccccc1	COCCC([OH2+])Cc1ccccc1	216.2
4-chlorophenyl	OC(Cc1ccccc1)Cc1ccc(Cl)cc1	[OH2+]C(Cc1ccccc1)Cc1ccc(Cl)cc1	201.4
mercapto	OC(CS)Cc1ccccc1	[OH2+]C(CS)Cc1ccccc1	199.8